**Computed conformers (isolated molecules, atoms numbered as in the SMILES, hydrogens last, ±0.004 eV)**

O=C(CF)c1cccc(F)c1

conformer	shape	ΔE (eV)
1	O1-C2-C3-F4 -141°; O1-C2-C5-C6 13°	0.000
2	O1-C2-C3-F4 0°; O1-C2-C5-C6 180°	0.011

C=C[C@@H](CC#N)OC#N

conformer	shape	ΔE (eV)
1	C1-C2-C3-C4 131°; C2-C3-C4-C5 53°; C2-C3-O7-C8 66°	0.000
2	C1-C2-C3-C4 131°; C2-C3-C4-C5 -178°; C2-C3-O7-C8 67°	0.012
3	C1-C2-C3-C4 -3°; C2-C3-C4-C5 -68°; C2-C3-O7-C8 -63°	0.035
4	C1-C2-C3-C4 -109°; C2-C3-C4-C5 -173°; C2-C3-O7-C8 75°	0.051
5	C1-C2-C3-C4 13°; C2-C3-C4-C5 57°; C2-C3-O7-C8 167°	0.069

CN[C@@]1(NC(=O)Nc2nnno2)C[C@@H](CCO)CS1

conformer	shape	ΔE (eV)
1	C1-N2-C3-N4 57°; N2-C3-N4-C5 56°; C3-N4-C5-O6 1°; N4-C5-N7-C8 1°; C5-N7-C8-N9 -1°; hydrogen bond N2-H···O6 2.27 Å; hydrogen bond N4-H···N9 2.00 Å	0.000
2	C1-N2-C3-N4 178°; N2-C3-N4-C5 -63°; C3-N4-C5-O6 9°; N4-C5-N7-C8 6°; C5-N7-C8-N9 -3°; hydrogen bond N2-H···O6 2.16 Å; hydrogen bond N4-H···N9 1.97 Å	0.040
3	C1-N2-C3-N4 179°; N2-C3-N4-C5 72°; C3-N4-C5-O6 150°; N4-C5-N7-C8 171°; C5-N7-C8-N9 -8°; hydrogen bond N7-H···N2 1.97 Å	0.071
4	C1-N2-C3-N4 64°; N2-C3-N4-C5 64°; C3-N4-C5-O6 157°; N4-C5-N7-C8 177°; C5-N7-C8-N9 -10°; hydrogen bond N7-H···N2 1.92 Å	0.086
5	C1-N2-C3-N4 178°; N2-C3-N4-C5 69°; C3-N4-C5-O6 154°; N4-C5-N7-C8 178°; C5-N7-C8-N9 -11°; hydrogen bond N7-H···N2 1.95 Å	0.091